**Computed acidities (isolated molecules, 298.15 K, ±2 kJ/mol)**

NC1CCC(CO)CNC1:

| ion formed | atom | deprotonation enthalpy (kJ/mol) |
| --- | --- | --- |
| NC1CCC(C[O-])CNC1 | O | 1536 |
| [NH-]C1CCC(CO)CNC1 | N | 1623 |

CC(=O)NC1CC(S)OC1=O:

| ion formed | atom | deprotonation enthalpy (kJ/mol) |
| --- | --- | --- |
| CC(=O)NC1CC([S-])OC1=O | S | 1391 |
| CC(=O)[N-]C1CC(S)OC1=O | N | 1448 |
| CC(=O)N[C-]1CC(S)OC1=O | C | 1475 |
| [CH2-]C(=O)NC1CC(S)OC1=O | C | 1534 |